Computed bond lengths and angles (isolated molecules, atoms numbered as in the SMILES, hydrogens last)

**CC(C)CN[C@H]1C[C@H](C(F)(F)F)[C@@H]1OC(F)(F)F**

| bond | length (Å) |
| --- | --- |
| C1-C2 | 1.524 |
| C2-C3 | 1.523 |
| C2-C4 | 1.522 |
| C4-N5 | 1.459 |
| N5-C6 | 1.443 |
| C6-C7 | 1.547 |
| C7-C8 | 1.549 |
| C8-C9 | 1.505 |
| C9-F10 | 1.338 |
| C9-F11 | 1.342 |
| C9-F12 | 1.334 |
| C8-C13 | 1.537 |
| C13-O14 | 1.426 |
| O14-C15 | 1.337 |
| C15-F16 | 1.345 |
| C15-F17 | 1.317 |
| C15-F18 | 1.337 |
| C13-C6 | 1.534 |
| C1-H19 | 1.090 |
| C1-H20 | 1.090 |
| C1-H21 | 1.092 |
| C2-H22 | 1.093 |
| C3-H23 | 1.092 |
| C3-H24 | 1.090 |
| C3-H25 | 1.089 |
| C4-H26 | 1.102 |
| C4-H27 | 1.093 |
| N5-H28 | 1.013 |
| C6-H29 | 1.096 |
| C7-H30 | 1.087 |
| C7-H31 | 1.086 |
| C8-H32 | 1.087 |
| C13-H33 | 1.090 |

| angle | value (degrees) |
| --- | --- |
| C1-C2-C3 | 110.5 |
| C1-C2-C4 | 111.6 |
| C3-C2-C4 | 109.7 |
| C2-C4-N5 | 112.2 |
| C4-N5-C6 | 111.9 |
| N5-C6-C7 | 115.9 |
| N5-C6-C13 | 115.8 |
| C7-C6-C13 | 87.7 |
| C6-C7-C8 | 89.4 |
| C7-C8-C9 | 113.1 |
| C7-C8-C13 | 87.5 |
| C9-C8-C13 | 116.2 |
| C8-C9-F10 | 113.0 |
| C8-C9-F11 | 109.9 |

**CC(C)CN[C@H]1C[C@@H](C(F)(F)F)[C@@H]1OC(F)(F)F**

| bond | length (Å) |
| --- | --- |
| C1-C2 | 1.523 |
| C2-C3 | 1.524 |
| C2-C4 | 1.522 |
| C4-N5 | 1.459 |
| N5-C6 | 1.440 |
| C6-C7 | 1.546 |
| C7-C8 | 1.544 |
| C8-C9 | 1.499 |
| C9-F10 | 1.339 |
| C9-F11 | 1.337 |
| C9-F12 | 1.339 |
| C8-C13 | 1.525 |
| C13-O14 | 1.427 |
| O14-C15 | 1.338 |
| C15-F16 | 1.335 |
| C15-F17 | 1.345 |
| C15-F18 | 1.318 |
| C13-C6 | 1.536 |
| C1-H19 | 1.092 |
| C1-H20 | 1.090 |
| C1-H21 | 1.089 |
| C2-H22 | 1.093 |
| C3-H23 | 1.093 |
| C3-H24 | 1.090 |
| C3-H25 | 1.090 |
| C4-H26 | 1.102 |
| C4-H27 | 1.093 |
| N5-H28 | 1.013 |
| C6-H29 | 1.099 |
| C7-H30 | 1.084 |
| C7-H31 | 1.088 |
| C8-H32 | 1.088 |
| C13-H33 | 1.090 |

| angle | value (degrees) |
| --- | --- |
| C1-C2-C3 | 110.6 |
| C1-C2-C4 | 109.7 |
| C3-C2-C4 | 111.6 |
| C2-C4-N5 | 112.2 |
| C4-N5-C6 | 112.2 |
| N5-C6-C7 | 116.6 |
| N5-C6-C13 | 116.7 |
| C7-C6-C13 | 87.5 |
| C6-C7-C8 | 87.9 |
| C7-C8-C9 | 118.6 |
| C7-C8-C13 | 87.9 |
| C9-C8-C13 | 118.1 |
| C8-C9-F10 | 111.1 |
| C8-C9-F11 | 111.6 |

**NC/C=C(/O)COc1ccccc1**

| bond | length (Å) |
| --- | --- |
| N1-C2 | 1.466 |
| C2-C3 | 1.498 |
| C3=C4 | 1.335 |
| C4-O5 | 1.367 |
| C4-C6 | 1.502 |
| C6-O7 | 1.425 |
| O7-C8 | 1.371 |
| C8:C9 | 1.394 |
| C9:C10 | 1.385 |
| C10:C11 | 1.394 |
| C11:C12 | 1.386 |
| C12:C13 | 1.395 |
| C13:C8 | 1.391 |
| N1-H14 | 1.012 |
| N1-H15 | 1.013 |
| C2-H16 | 1.091 |
| C2-H17 | 1.090 |
| C3-H18 | 1.085 |
| O5-H19 | 0.963 |
| C6-H20 | 1.089 |
| C6-H21 | 1.087 |
| C9-H22 | 1.081 |
| C10-H23 | 1.081 |
| C11-H24 | 1.080 |
| C12-H25 | 1.081 |
| C13-H26 | 1.078 |

| angle | value (degrees) |
| --- | --- |
| N1-C2-C3 | 114.2 |
| C2-C3-C4 | 126.4 |
| C3-C4-O5 | 119.7 |
| C3-C4-C6 | 126.9 |
| O5-C4-C6 | 113.2 |
| C4-C6-O7 | 110.7 |
| C6-O7-C8 | 117.8 |
| O7-C8-C9 | 115.2 |
| O7-C8-C13 | 124.5 |
| C9-C8-C13 | 120.3 |
| C8-C9-C10 | 119.9 |
| C9-C10-C11 | 120.5 |
| C10-C11-C12 | 119.3 |
| C11-C12-C13 | 121.0 |

**CCCOC(=O)OCC1CCC1**

| bond | length (Å) |
| --- | --- |
| C1-C2 | 1.522 |
| C2-C3 | 1.509 |
| C3-O4 | 1.440 |
| O4-C5 | 1.332 |
| C5=O6 | 1.204 |
| C5-O7 | 1.331 |
| O7-C8 | 1.439 |
| C8-C9 | 1.503 |
| C9-C10 | 1.545 |
| C10-C11 | 1.545 |
| C11-C12 | 1.545 |
| C12-C9 | 1.545 |
| C1-H13 | 1.088 |
| C1-H14 | 1.090 |
| C1-H15 | 1.088 |
| C2-H16 | 1.091 |
| C2-H17 | 1.092 |
| C3-H18 | 1.090 |
| C3-H19 | 1.089 |
| C8-H20 | 1.090 |
| C8-H21 | 1.090 |
| C9-H22 | 1.092 |
| C10-H23 | 1.089 |
| C10-H24 | 1.088 |
| C11-H25 | 1.089 |
| C11-H26 | 1.087 |
| C12-H27 | 1.089 |
| C12-H28 | 1.088 |

| angle | value (degrees) |
| --- | --- |
| C1-C2-C3 | 112.9 |
| C2-C3-O4 | 107.5 |
| C3-O4-C5 | 113.9 |
| O4-C5-O6 | 125.8 |
| O4-C5-O7 | 108.3 |
| O6-C5-O7 | 125.9 |
| C5-O7-C8 | 113.9 |
| O7-C8-C9 | 108.3 |
| C8-C9-C10 | 120.1 |
| C8-C9-C12 | 120.0 |
| C10-C9-C12 | 88.2 |
| C9-C10-C11 | 87.9 |
| C10-C11-C12 | 88.2 |
| C11-C12-C9 | 87.9 |